Effects of one substituent, computed (gas phase)

Length of the C-N bond:

substituent      molecule                             length of the C-N bond (Å)
hydroxymethyl    COCNS(=O)(=O)c1cccc(CO)c1            1.429
acetyl           COCNS(=O)(=O)c1cccc(C(C)=O)c1        1.430
methylthio       COCNS(=O)(=O)c1cccc(SC)c1            1.430
formyl           COCNS(=O)(=O)c1cccc(C=O)c1           1.430
chloro           COCNS(=O)(=O)c1cccc(Cl)c1            1.431
trifluoromethyl  COCNS(=O)(=O)c1cccc(C(F)(F)F)c1      1.432
methylsulfonyl   COCNS(=O)(=O)c1cccc(S(C)(=O)=O)c1    1.435
carbamoyl        COCNS(=O)(=O)c1cccc(C(N)=O)c1        1.435
methyl           COCNS(=O)(=O)c1cccc(C)c1             1.444
H                COCNS(=O)(=O)c1ccccc1                1.445
amino            COCNS(=O)(=O)c1cccc(N)c1             1.445
methoxycarbonyl  COCNS(=O)(=O)c1cccc(C(=O)OC)c1       1.445
fluoro           COCNS(=O)(=O)c1cccc(F)c1             1.446
carboxy          COCNS(=O)(=O)c1cccc(C(=O)O)c1        1.446
ethynyl          C#Cc1cccc(S(=O)(=O)NCOC)c1           1.446
bromo            COCNS(=O)(=O)c1cccc(Br)c1            1.446
tert-butyl       COCNS(=O)(=O)c1cccc(C(C)(C)C)c1      1.446
cyclopropyl      COCNS(=O)(=O)c1cccc(C2CC2)c1         1.446
nitro            COCNS(=O)(=O)c1cccc([N+](=O)[O-])c1  1.446
cyano            COCNS(=O)(=O)c1cccc(C#N)c1           1.447
vinyl            C=Cc1cccc(S(=O)(=O)NCOC)c1           1.450
isopropyl        COCNS(=O)(=O)c1cccc(C(C)C)c1         1.451
methoxy          COCNS(=O)(=O)c1cccc(OC)c1            1.451
ethyl            CCc1cccc(S(=O)(=O)NCOC)c1            1.451
dimethylamino    COCNS(=O)(=O)c1cccc(N(C)C)c1         1.451
hydroxy          COCNS(=O)(=O)c1cccc(O)c1             1.451
mercapto         COCNS(=O)(=O)c1cccc(S)c1             1.452
acetamido        COCNS(=O)(=O)c1cccc(NC(C)=O)c1       1.452
aminomethyl      COCNS(=O)(=O)c1cccc(CN)c1            1.452
acetoxy          COCNS(=O)(=O)c1cccc(OC(C)=O)c1       1.454

Length of the C=O bond:

substituent      molecule                        length of the C=O bond (Å)
nitro            O=C(CBr)c1cccc([N+](=O)[O-])c1  1.212
cyano            N#Cc1cccc(C(=O)CBr)c1           1.212
methylsulfonyl   CS(=O)(=O)c1cccc(C(=O)CBr)c1    1.212
trifluoromethyl  O=C(CBr)c1cccc(C(F)(F)F)c1      1.212
bromo            O=C(CBr)c1cccc(Br)c1            1.212
chloro           O=C(CBr)c1cccc(Cl)c1            1.212
formyl           O=Cc1cccc(C(=O)CBr)c1           1.212
fluoro           O=C(CBr)c1cccc(F)c1             1.212
acetoxy          CC(=O)Oc1cccc(C(=O)CBr)c1       1.213
carboxy          O=C(O)c1cccc(C(=O)CBr)c1        1.213
ethynyl          C#Cc1cccc(C(=O)CBr)c1           1.213
carbamoyl        NC(=O)c1cccc(C(=O)CBr)c1        1.213
methoxycarbonyl  COC(=O)c1cccc(C(=O)CBr)c1       1.213
mercapto         O=C(CBr)c1cccc(S)c1             1.213
acetyl           CC(=O)c1cccc(C(=O)CBr)c1        1.213
hydroxymethyl    O=C(CBr)c1cccc(CO)c1            1.213
vinyl            C=Cc1cccc(C(=O)CBr)c1           1.213
phenyl           O=C(CBr)c1cccc(-c2ccccc2)c1     1.213
H                O=C(CBr)c1ccccc1                1.213
isopropyl        CC(C)c1cccc(C(=O)CBr)c1         1.213
ethyl            CCc1cccc(C(=O)CBr)c1            1.213
benzyl           O=C(CBr)c1cccc(Cc2ccccc2)c1     1.213
methyl           Cc1cccc(C(=O)CBr)c1             1.213
cyclopropyl      O=C(CBr)c1cccc(C2CC2)c1         1.213
tert-butyl       CC(C)(C)c1cccc(C(=O)CBr)c1      1.213
aminomethyl      NCc1cccc(C(=O)CBr)c1            1.214
methylthio       CSc1cccc(C(=O)CBr)c1            1.214
hydroxy          O=C(CBr)c1cccc(O)c1             1.214
amino            Nc1cccc(C(=O)CBr)c1             1.214
acetamido        CC(=O)Nc1cccc(C(=O)CBr)c1       1.214
dimethylamino    CN(C)c1cccc(C(=O)CBr)c1         1.214
methoxy          COc1cccc(C(=O)CBr)c1            1.214

substituent      molecule                 length of the C=O bond (Å)
bromo            NCCOC(=O)NCBr            1.205
chloro           NCCOC(=O)NCCl            1.205
fluoro           NCCOC(=O)NCF             1.205
cyano            N#CCNC(=O)OCCN           1.205
nitro            NCCOC(=O)NC[N+](=O)[O-]  1.205
acetoxy          CC(=O)OCNC(=O)OCCN       1.206
methoxycarbonyl  COC(=O)CNC(=O)OCCN       1.207
trifluoromethyl  NCCOC(=O)NCC(F)(F)F      1.207
methoxy          COCNC(=O)OCCN            1.208
vinyl            C=CCNC(=O)OCCN           1.209
methylthio       CSCNC(=O)OCCN            1.210
benzyl           NCCOC(=O)NCCc1ccccc1     1.210
tert-butyl       CC(C)(C)CNC(=O)OCCN      1.210
H                CNC(=O)OCCN              1.210
methylsulfonyl   CS(=O)(=O)CNC(=O)OCCN    1.210
methyl           CCNC(=O)OCCN             1.210
ethynyl          C#CCNC(=O)OCCN           1.210
mercapto         NCCOC(=O)NCS             1.210
formyl           NCCOC(=O)NCC=O           1.210
aminomethyl      NCCNC(=O)OCCN            1.211
carboxy          NCCOC(=O)NCC(=O)O        1.211
dimethylamino    CN(C)CNC(=O)OCCN         1.211
phenyl           NCCOC(=O)NCc1ccccc1      1.211
acetamido        CC(=O)NCNC(=O)OCCN       1.211
isopropyl        CC(C)CNC(=O)OCCN         1.211
amino            NCCOC(=O)NCN             1.212
ethyl            CCCNC(=O)OCCN            1.212
cyclopropyl      NCCOC(=O)NCC1CC1         1.212
acetyl           CC(=O)CNC(=O)OCCN        1.212
hydroxy          NCCOC(=O)NCO             1.212
hydroxymethyl    NCCOC(=O)NCCO            1.213
carbamoyl        NCCOC(=O)NCC(N)=O        1.218